Reaction enthalpies from bond strengths (calculated, isolated molecules, 298.15 K, bond dissociation enthalpies in kJ/mol, ±2 kJ/mol):

CNC1CCCCS1 + ClCl -> CNCl + ClC1CCCCS1: ΔH -7.3 kJ/mol
  broken: N-C in CNC1CCCCS1 326.6, Cl-Cl in ClCl 242.0
  formed: N-Cl in CNCl 248.8, C-Cl in ClC1CCCCS1 327.1